Calculated conformers (gas phase, atoms numbered as in the SMILES, hydrogens last, machine-learned potential, ±0.4 kJ/mol):

O[C@@H](Br)/C=C/c1cccs1

conformer: shape | energy above the lowest (kJ/mol)
1: H11-O1-C2-Br3 61°; O1-C2-C4-C5 -3°; C4-C5-C6-C7 -178° | 0.00
2: H11-O1-C2-Br3 58°; O1-C2-C4-C5 132°; C4-C5-C6-C7 175° | 1.69
3: H11-O1-C2-Br3 61°; O1-C2-C4-C5 -4°; C4-C5-C6-C7 7° | 4.52
4: H11-O1-C2-Br3 58°; O1-C2-C4-C5 133°; C4-C5-C6-C7 -2° | 5.76

O[C@@H](/C=C/Br)C1CCC1

1: H10-O1-C2-C3 56°; O1-C2-C3-C4 -122°; O1-C2-C6-C7 171° | 0.00
2: H10-O1-C2-C3 54°; O1-C2-C3-C4 -120°; O1-C2-C6-C7 -55° | 0.46
3: H10-O1-C2-C3 -169°; O1-C2-C3-C4 -126°; O1-C2-C6-C7 170° | 3.13
4: H10-O1-C2-C3 -59°; O1-C2-C3-C4 123°; O1-C2-C6-C7 60° | 5.05
5: H10-O1-C2-C3 53°; O1-C2-C3-C4 -123°; O1-C2-C6-C7 -175° | 5.14

O[C@@H](/C=C\Br)C1CCC1

1: H10-O1-C2-C3 63°; O1-C2-C3-C4 -129°; O1-C2-C6-C7 69° | 0.00
2: H10-O1-C2-C3 62°; O1-C2-C3-C4 -128°; O1-C2-C6-C7 -54° | 0.88
3: H10-O1-C2-C3 -174°; O1-C2-C3-C4 -136°; O1-C2-C6-C7 67° | 1.90
4: H10-O1-C2-C3 173°; O1-C2-C3-C4 -153°; O1-C2-C6-C7 53° | 3.30
5: H10-O1-C2-C3 62°; O1-C2-C3-C4 -137°; O1-C2-C6-C7 -178° | 3.57

O[C@@H](/C=C/C(F)(F)F)c1ccncc1

1: H15-O1-C2-C3 -175°; O1-C2-C3-C4 2°; C3-C4-C5-F6 120°; O1-C2-C9-C10 -53° | 0.00
2: H15-O1-C2-C3 176°; O1-C2-C3-C4 134°; C3-C4-C5-F6 119°; O1-C2-C9-C10 -42° | 3.82
3: H15-O1-C2-C3 65°; O1-C2-C3-C4 8°; C3-C4-C5-F6 1°; O1-C2-C9-C10 -35° | 3.95
4: H15-O1-C2-C3 54°; O1-C2-C3-C4 121°; C3-C4-C5-F6 1°; O1-C2-C9-C10 154° | 8.41

O[C@@H](/C=C\C(F)(F)F)c1ccncc1

1: H15-O1-C2-C3 65°; O1-C2-C3-C4 -119°; C3-C4-C5-F6 178°; O1-C2-C9-C10 -9° | 0.00
2: H15-O1-C2-C3 179°; O1-C2-C3-C4 -141°; C3-C4-C5-F6 -5°; O1-C2-C9-C10 149° | 4.43
3: H15-O1-C2-C3 -178°; O1-C2-C3-C4 -146°; C3-C4-C5-F6 2°; O1-C2-C9-C10 -38° | 4.64

O[C@@H](/C=C/C(F)F)c1ccc(Cl)cc1

1: H15-O1-C2-C3 -173°; O1-C2-C3-C4 3°; C3-C4-C5-F6 121°; O1-C2-C8-C9 124° | 0.00
2: H15-O1-C2-C3 -169°; O1-C2-C3-C4 5°; C3-C4-C5-F6 -123°; O1-C2-C8-C9 118° | 1.37
3: H15-O1-C2-C3 -175°; O1-C2-C3-C4 -127°; C3-C4-C5-F6 120°; O1-C2-C8-C9 -39° | 3.49
4: H15-O1-C2-C3 176°; O1-C2-C3-C4 134°; C3-C4-C5-F6 -8°; O1-C2-C8-C9 139° | 4.75
5: H15-O1-C2-C3 61°; O1-C2-C3-C4 9°; C3-C4-C5-F6 -4°; O1-C2-C8-C9 142° | 7.37